Computed electron affinities of radicals (gas phase, 298.15 K, ±0.5 kcal/mol)

radical	anion	electron affinity (kcal/mol)
CC1CCCC1C[NH]	CC1CCCC1C[NH-]	19.2